**Conformers of ClC[SiH2]c1ccco1, calculated (gas phase, atoms numbered as in the SMILES, hydrogens last, machine-learned potential, ±0.004 eV)**

conformer: shape | relative energy (eV)
1: Cl1-C2-Si3-C4 179°; C2-Si3-C4-C5 117° | 0.000
2: Cl1-C2-Si3-C4 61°; C2-Si3-C4-C5 -118° | 0.007